**Computed proton affinities (isolated molecules, 298.15 K, ±2 kJ/mol)**

NCCN=CCBr:

ion formed: atom, proton affinity (kJ/mol)
NCC[NH+]=CCBr: N, 940.7
[NH3+]CCN=CCBr: N, 935.1

COC(=O)C1COC(S(C)(=O)=O)C1:

COC(=[OH+])C1COC(S(C)(=O)=O)C1: O, 890.8
COC(=O)C1C[OH+]C(S(C)(=O)=O)C1: O, 812.7

NC(C(=O)NCC(F)(F)F)[N+](=O)[O-]:

[NH3+]C(C(=O)NCC(F)(F)F)[N+](=O)[O-]: N, 843.9
NC(C(=[OH+])NCC(F)(F)F)[N+](=O)[O-]: O, 842.4